Enthalpies of isomers (computed, gas phase, 298.15 K):

**C6H10O4 (±0.009 eV)**

isomer,ΔH relative to the lowest isomer listed (eV)
CO[C@H]1CO[C@@H](C(=O)O)C1,0.000
CO[C@H]1CO[C@H](C(=O)O)C1,0.070

**C16H27N3O2 (±0.013 eV)**

isomer,ΔH relative to the lowest isomer listed (eV)
CC(=O)N1[C@H](O)N[C@H](/C(N)=C\C2CCCCC2)[C@H]2CC[C@H]21,0.000
CC(=O)N1[C@H](O)N[C@@H](/C(N)=C\C2CCCCC2)[C@H]2CC[C@H]21,0.225
CC(=O)N1[C@H](O)N[C@H](/C(N)=C\C2CCCCC2)[C@@H]2CC[C@H]21,0.478

**C6H8ClN3O2S (±0.02 eV)**

isomer,ΔH relative to the lowest isomer listed (eV)
Nc1c(Cl)ccc(S(N)(=O)=O)c1N,0.000
CS[C@H](Cl)COC(=O)c1nnc[nH]1,0.837
CS(=O)(=O)C[C@H](Cl)c1cnnnc1,2.776

**C4H6N2O2 (±0.016 eV)**

isomer,ΔH relative to the lowest isomer listed (eV)
OCc1c[nH]c(O)n1,0.000
OCc1nc(O)c[nH]1,0.103
COc1nc(O)c[nH]1,0.341
COc1c[nH]c(O)n1,0.400
Nc1coc(CO)n1,0.478
OCc1cc(O)n[nH]1,0.626
COc1cc(O)n[nH]1,0.968
COc1cc(O)[nH]n1,1.020

**C13H24OS (±0.03 eV)**

isomer,ΔH relative to the lowest isomer listed (eV)
CS[C@H]1C[C@@H](C(C)(C)C)CC[C@@H]1C(C)=O,0.000
C[C@H]1CCC[C@@H]2CC[C@H](CCO)S[C@H]2C1,0.218
CC(C)[C@]12[C@@H](C)CCC[C@H]1[C@H](S)C[C@H]2O,0.386
CCO[C@H]1CSCC[C@@H]2CCCC[C@@H]2C1,0.659
CO[C@H]1CC[C@@]2(C(C)(C)C)CCC[C@H]2S1,0.660
CS[C@H]1CCCC[C@@H]2CCCOCC[C@H]21,1.055

**C5H11NO4Si (±0.02 eV)**

isomer,ΔH relative to the lowest isomer listed (eV)
C[Si](C)(C)N(C(=O)O)C(=O)O,0.000
CC(=O)NCO[SiH2]OC(C)=O,0.232
CC(=O)N[SiH2]OCOC(C)=O,0.749
CC(=O)NCOC(=O)OC[SiH3],3.102
C[C@H](C[N+](=O)[O-])OC(=O)C[SiH3],5.836

**C12H14N2S (±0.03 eV)**

isomer,ΔH relative to the lowest isomer listed (eV)
CSc1ccc2ccc(N(C)C)cc2n1,0.000
CN(C)c1csc(Cc2ccccc2)n1,0.215
N#C[C@H]1CCCN1CSc1ccccc1,0.620

**C15H26N2S (±0.03 eV)**

isomer,ΔH relative to the lowest isomer listed (eV)
CC(C)(C)c1cc[nH]c1CN[C@H]1CCCSCC1,0.000
C(=C/[C@H]1NCN[C@H]2CSCCC[C@H]12)/C1CCCC1,0.535
C(=C/C1CCCC1)/NN[C@]12CCCS[C@@H]1CCC2,1.038
NCN1CC[C@H]2CCCC[C@]21CC[C@H]1S[C@H]2C[C@@H]12,1.539